Computed positions (bohr), molecules relaxed and distorted. Atoms in the order of the SMILES, hydrogens last

CC(=O)N[C@@H]1[C@H]2C[C@H]21:

0.3213 hartree higher:
17
positions
C 2.486 4.032 3.283
C 1.645 1.453 2.713
O 2.316 -0.389 3.681
N 0.079 1.297 0.337
C -1.114 -1.213 -0.107
C 0.072 -2.692 -2.139
C -2.553 -4.051 -3.082
C -2.130 -1.083 -2.150
H 1.618 4.634 4.633
H 4.841 3.970 3.608
H 2.597 5.321 1.637
H -0.258 2.976 -0.233
H -2.237 -2.208 1.350
H 1.467 -2.367 -2.769
H -2.474 -4.838 -4.623
H -3.496 -5.168 -1.908
H -2.795 0.540 -4.009

Relaxed:
17
positions
C 2.614 3.984 3.195
C 1.608 1.386 2.587
O 2.127 -0.463 3.847
N 0.048 1.251 0.542
C -1.189 -1.057 -0.116
C -0.016 -2.654 -2.128
C -2.349 -3.974 -2.986
C -2.355 -1.168 -2.672
H 1.633 4.691 4.859
H 4.606 3.819 3.658
H 2.369 5.325 1.655
H -0.409 2.842 -0.382
H -2.102 -1.982 1.471
H 1.836 -2.520 -2.948
H -2.348 -4.670 -4.908
H -3.399 -5.123 -1.649
H -2.671 0.312 -4.027

C#CCC(=O)CCC(=O)C(C)=O:

Relaxed:
22
positions
C -2.717 7.184 -4.111
C -1.027 6.226 -2.922
C 0.989 5.054 -1.452
C 0.119 2.890 0.232
O 1.051 2.593 2.295
C -1.867 1.126 -0.813
C -2.038 -1.286 0.713
C 0.374 -2.782 0.545
O 2.045 -2.332 -0.950
C 0.648 -5.029 2.360
C 3.160 -6.331 2.381
O -1.138 -5.644 3.647
H -4.193 8.041 -5.164
H 1.940 6.436 -0.261
H 2.400 4.255 -2.733
H -1.432 0.748 -2.792
H -3.666 2.140 -0.802
H -3.575 -2.491 0.048
H -2.426 -0.908 2.697
H 3.577 -7.062 0.501
H 3.130 -7.851 3.756
H 4.641 -4.974 2.824

0.0252 hartree higher:
22
positions
C -2.604 7.112 -4.148
C -1.003 6.205 -2.915
C 0.959 5.017 -1.399
C 0.215 2.832 0.137
O 1.183 2.577 2.235
C -1.686 1.151 -0.835
C -1.907 -1.251 0.653
C 0.453 -2.657 0.595
O 2.048 -2.251 -0.943
C 0.692 -4.999 2.346
C 3.135 -6.356 2.419
O -1.176 -5.693 3.390
H -4.238 8.055 -5.089
H 1.887 6.483 -0.123
H 2.441 4.293 -2.702
H -1.448 0.677 -2.814
H -3.587 2.249 -0.930
H -3.690 -2.385 0.116
H -2.342 -0.874 2.633
H 3.611 -7.053 0.485
H 3.087 -7.812 3.783
H 4.612 -5.044 2.891

C=C(C)[C@H]1C[C@H]1c1ccc(Cl)cc1:

Relaxed:
26
positions
C -4.202 -3.087 -0.196
C -1.924 -3.158 0.883
C -1.529 -2.638 3.638
C 0.413 -3.761 -0.554
C 0.707 -3.169 -3.298
C 2.186 -1.646 -1.404
C 1.640 1.044 -0.842
C -0.548 2.287 -1.633
C -0.982 4.803 -1.014
C 0.797 6.106 0.403
Cl 0.275 9.248 1.159
C 2.995 4.928 1.212
C 3.394 2.412 0.586
H -5.870 -2.641 0.898
H -4.453 -3.481 -2.185
H -0.607 -4.240 4.554
H -3.309 -2.268 4.600
H -0.292 -1.004 3.884
H 1.401 -5.420 0.129
H -0.850 -2.237 -4.232
H 1.742 -4.474 -4.474
H 4.170 -2.113 -1.257
H -1.947 1.301 -2.744
H -2.678 5.751 -1.634
H 4.366 5.966 2.310
H 5.104 1.486 1.215

0.3215 hartree higher:
26
positions
C -4.368 -3.229 -0.202
C -1.793 -3.158 0.814
C -1.943 -2.704 3.772
C 0.362 -3.855 -0.391
C 0.563 -3.306 -3.094
C 2.302 -1.378 -1.381
C 1.628 1.015 -0.711
C -0.503 2.440 -1.796
C -0.710 4.861 -1.102
C 1.237 6.007 0.306
Cl 0.662 9.247 1.089
C 2.995 5.169 1.289
C 3.287 2.655 0.682
H -5.939 -2.415 0.810
H -4.644 -3.828 -2.364
H -0.994 -4.282 4.289
H -3.096 -2.386 4.841
H -0.309 -1.126 4.000
H 1.563 -5.490 0.369
H -0.895 -2.033 -4.335
H 1.967 -4.349 -4.538
H 4.427 -2.143 -1.528
H -1.743 1.226 -2.683
H -2.794 5.926 -1.673
H 4.223 5.961 2.463
H 4.884 1.731 0.981

C#CC/C(O)=C/C(=O)CC1CC1:

Relaxed:
24
positions
C -2.397 -7.336 -1.658
C -0.588 -6.792 -0.389
C 1.603 -6.135 1.147
C 1.746 -3.405 1.906
O 3.775 -2.930 3.297
C 0.038 -1.605 1.266
C 0.389 0.980 2.083
O 2.209 1.620 3.410
C -1.488 2.930 1.197
C -1.135 3.449 -1.590
C 1.032 5.087 -2.400
C -1.636 6.056 -2.586
H -3.988 -7.829 -2.774
H 1.630 -7.267 2.870
H 3.342 -6.588 0.133
H 3.691 -1.096 3.695
H -1.573 -2.117 0.130
H -3.405 2.257 1.558
H -1.171 4.651 2.283
H -1.608 1.896 -2.831
H 2.218 5.850 -0.924
H 2.003 4.616 -4.130
H -2.465 6.232 -4.440
H -2.222 7.477 -1.242

0.1561 hartree higher:
24
positions
C -2.477 -7.143 -1.733
C -0.749 -6.667 -0.484
C 1.472 -6.267 1.034
C 1.629 -3.461 2.018
O 3.686 -2.672 3.138
C 0.277 -1.423 1.408
C 0.284 0.996 2.096
O 2.253 1.652 3.395
C -1.595 3.008 1.434
C -1.114 3.580 -1.669
C 1.029 5.007 -2.335
C -1.589 6.033 -2.388
H -4.042 -7.897 -2.837
H 1.380 -7.299 2.787
H 3.284 -6.606 0.189
H 3.613 -1.056 3.681
H -1.750 -2.035 0.187
H -3.471 2.322 1.685
H -1.243 4.582 2.223
H -1.641 1.945 -2.932
H 1.922 5.718 -0.861
H 1.990 4.796 -4.135
H -2.519 6.180 -4.590
H -2.183 7.652 -1.350